## Computed proton affinities (gas phase, 298.15 K, machine-learned potential, ±1.8 kJ/mol)

### C=CCOCO

ion formed,atom,proton affinity (kJ/mol)
C=CC[OH+]CO,O,809.4
C=CCOC[OH2+],O,802.1

### CC(C=O)C(N)=O

ion formed,atom,proton affinity (kJ/mol)
CC(C=O)C(N)=[OH+],O,881.2